**Reaction energies (computed, gas phase, 298.15 K, machine-learned potential, ±0.6 kcal/mol)**

reaction	type	reaction enthalpy (kcal/mol)	Gibbs energy of reaction (kcal/mol)
CS(=O)(=O)c1cc(Cl)c(S(C)(=O)=O)o1 + hydrogen chloride, Cl → CS(=O)(=O)c1ccc(S(C)(=O)=O)o1 + chlorine, ClCl	reverse of the chlorination of the aromatic ring	22.6	22.4
CS(=O)(=O)c1ccc(S(=O)(=O)CCl)o1 + hydrogen chloride, Cl → CS(=O)(=O)c1ccc(S(C)(=O)=O)o1 + chlorine, ClCl	reverse of the chlorination of a saturated carbon	22.2	21.9
CS(=O)(=O)c1cc([N+](=O)[O-])c(S(C)(=O)=O)o1 + water, O → CS(=O)(=O)c1ccc(S(C)(=O)=O)o1 + nitric acid, O[N+](=O)[O-]	reverse of the nitration of the aromatic ring with nitric acid	18.6	17.3
Cc1oc(Br)cc1[N+](=O)[O-] + water, O → Cc1ccc(Br)o1 + nitric acid, O[N+](=O)[O-]	reverse of the nitration of the aromatic ring with nitric acid	27.3	26.3
Cc1cc([N+](=O)[O-])c(Br)o1 + water, O → Cc1ccc(Br)o1 + nitric acid, O[N+](=O)[O-]	reverse of the nitration of the aromatic ring with nitric acid	25.3	24.0
Cc1ccc(Cl)o1 + hydrogen bromide, Br → Cc1ccc(Br)o1 + hydrogen chloride, Cl	reverse of the exchange of bromine for chlorine	-0.7	-0.8
Cc1cc(Cl)c(Br)o1 + hydrogen chloride, Cl → Cc1ccc(Br)o1 + chlorine, ClCl	reverse of the chlorination of the aromatic ring	25.9	25.5
ClCc1ccc(Br)o1 + hydrogen chloride, Cl → Cc1ccc(Br)o1 + chlorine, ClCl	reverse of the chlorination of a saturated carbon	25.3	24.8
Cc1cc([N+](=O)[O-])c(C#N)o1 + water, O → Cc1ccc(C#N)o1 + nitric acid, O[N+](=O)[O-]	reverse of the nitration of the aromatic ring with nitric acid	22.7	21.5
Cc1cc(Cl)c(C#N)o1 + hydrogen chloride, Cl → Cc1ccc(C#N)o1 + chlorine, ClCl	reverse of the chlorination of the aromatic ring	25.2	24.9
Cc1oc(C#N)cc1[N+](=O)[O-] + water, O → Cc1ccc(C#N)o1 + nitric acid, O[N+](=O)[O-]	reverse of the nitration of the aromatic ring with nitric acid	25.5	24.4
N#Cc1ccc(CCl)o1 + hydrogen chloride, Cl → Cc1ccc(C#N)o1 + chlorine, ClCl	reverse of the chlorination of a saturated carbon	24.2	23.8
Cc1ccc(C(N)=O)o1 → Cc1ccc(C#N)o1 + water, O	reverse of the addition of water to the C≡N bond	21.6	10.9
hydrogen cyanide, C#N + Cc1ccc(C)o1 → Cc1ccc(C#N)o1 + methane, C	reverse of the exchange of groups with methane	-5.1	-4.9
Cc1oc(C(=O)O)cc1Cl + hydrogen chloride, Cl → Cc1ccc(C(=O)O)o1 + chlorine, ClCl	reverse of the chlorination of the aromatic ring	26.2	26.0
Cc1cc(Cl)c(C(=O)O)o1 + hydrogen chloride, Cl → Cc1ccc(C(=O)O)o1 + chlorine, ClCl	reverse of the chlorination of the aromatic ring	24.7	24.3
O=C(O)c1ccc(CCl)o1 + hydrogen chloride, Cl → Cc1ccc(C(=O)O)o1 + chlorine, ClCl	reverse of the chlorination of a saturated carbon	24.6	24.1
COC(=O)c1ccc(C)o1 + water, O → Cc1ccc(C(=O)O)o1 + methanol, CO	reverse of the esterification with methanol	4.8	3.7
CNC(=O)c1ccc(C)o1 + water, O → Cc1ccc(C(=O)O)o1 + methylamine, CN	reverse of the condensation of the acid with methylamine	8.7	8.3
Cc1ccc(C)o1 + formic acid, O=CO → Cc1ccc(C(=O)O)o1 + methane, C	reverse of the exchange of groups with methane	-7.1	-5.3
2-methylfuran, Cc1ccco1 + carbon dioxide, O=C=O → Cc1ccc(C(=O)O)o1	reverse of the loss of carbon dioxide	4.5	15.0
Cc1oc(C(=O)O)cc1[N+](=O)[O-] + water, O → Cc1ccc(C(=O)O)o1 + nitric acid, O[N+](=O)[O-]	reverse of the nitration of the aromatic ring with nitric acid	26.7	25.7
Cc1ccc(C(C)C)o1 → Cc1ccc(C2CC2)o1 + hydrogen, [H][H]	reverse of the opening of the three-membered ring with hydrogen	37.8	29.8
Cc1oc(C2CC2)cc1Cl + hydrogen chloride, Cl → Cc1ccc(C2CC2)o1 + chlorine, ClCl	reverse of the chlorination of the aromatic ring	27.8	27.4
Cc1cc(Cl)c(C2CC2)o1 + hydrogen chloride, Cl → Cc1ccc(C2CC2)o1 + chlorine, ClCl	reverse of the chlorination of the aromatic ring	26.3	25.9
Cc1ccc(C2(Cl)CC2)o1 + hydrogen chloride, Cl → Cc1ccc(C2CC2)o1 + chlorine, ClCl	reverse of the chlorination of a saturated carbon	28.1	27.3
Cc1oc(C2CC2)cc1[N+](=O)[O-] + water, O → Cc1ccc(C2CC2)o1 + nitric acid, O[N+](=O)[O-]	reverse of the nitration of the aromatic ring with nitric acid	29.4	28.4
CCCc1ccc(C)o1 → Cc1ccc(C2CC2)o1 + hydrogen, [H][H]	reverse of the opening of the three-membered ring with hydrogen	36.5	28.7
ClCc1ccc(C2CC2)o1 + hydrogen chloride, Cl → Cc1ccc(C2CC2)o1 + chlorine, ClCl	reverse of the chlorination of a saturated carbon	26.1	25.6
Cc1cc([N+](=O)[O-])c(C2CC2)o1 + water, O → Cc1ccc(C2CC2)o1 + nitric acid, O[N+](=O)[O-]	reverse of the nitration of the aromatic ring with nitric acid	30.4	28.9
Cc1ccc(C=O)o1 + hydrogen, [H][H] → Cc1ccc(CO)o1	reverse of the loss of hydrogen from the alcohol	-14.6	-6.4
Cc1oc(CO)cc1Cl + hydrogen chloride, Cl → Cc1ccc(CO)o1 + chlorine, ClCl	reverse of the chlorination of the aromatic ring	26.9	26.6
methanol, CO + Cc1ccc(C)o1 → Cc1ccc(CO)o1 + methane, C	reverse of the exchange of groups with methane	-3.8	-2.4
Cc1ccc(C(O)Cl)o1 + hydrogen chloride, Cl → Cc1ccc(CO)o1 + chlorine, ClCl	reverse of the chlorination of a saturated carbon	31.9	31.1
Cc1cc([N+](=O)[O-])c(CO)o1 + water, O → Cc1ccc(CO)o1 + nitric acid, O[N+](=O)[O-]	reverse of the nitration of the aromatic ring with nitric acid	29.9	27.8
Cc1oc(CO)cc1[N+](=O)[O-] + water, O → Cc1ccc(CO)o1 + nitric acid, O[N+](=O)[O-]	reverse of the nitration of the aromatic ring with nitric acid	28.3	27.3
OCc1ccc(CCl)o1 + hydrogen chloride, Cl → Cc1ccc(CO)o1 + chlorine, ClCl	reverse of the chlorination of a saturated carbon	25.7	25.2
Cc1cc(Cl)c(CO)o1 + hydrogen chloride, Cl → Cc1ccc(CO)o1 + chlorine, ClCl	reverse of the chlorination of the aromatic ring	26.8	26.4
Cc1oc(F)cc1[N+](=O)[O-] + water, O → Cc1ccc(F)o1 + nitric acid, O[N+](=O)[O-]	reverse of the nitration of the aromatic ring with nitric acid	27.3	26.4
Cc1cc(Cl)c(F)o1 + hydrogen chloride, Cl → Cc1ccc(F)o1 + chlorine, ClCl	reverse of the chlorination of the aromatic ring	24.3	24.0
Fc1ccc(CCl)o1 + hydrogen chloride, Cl → Cc1ccc(F)o1 + chlorine, ClCl	reverse of the chlorination of a saturated carbon	25.5	25.2
Cc1cc([N+](=O)[O-])c(F)o1 + water, O → Cc1ccc(F)o1 + nitric acid, O[N+](=O)[O-]	reverse of the nitration of the aromatic ring with nitric acid	24.9	23.7
Cc1cc([N+](=O)[O-])c(N)o1 + water, O → Cc1ccc(N)o1 + nitric acid, O[N+](=O)[O-]	reverse of the nitration of the aromatic ring with nitric acid	35.6	33.7
Cc1cc(Cl)c(N)o1 + hydrogen chloride, Cl → Cc1ccc(N)o1 + chlorine, ClCl	reverse of the chlorination of the aromatic ring	27.5	27.1
Cc1oc(N)cc1Cl + hydrogen chloride, Cl → Cc1ccc(N)o1 + chlorine, ClCl	reverse of the chlorination of the aromatic ring	27.6	27.2
Cc1oc(N)cc1[N+](=O)[O-] + water, O → Cc1ccc(N)o1 + nitric acid, O[N+](=O)[O-]	reverse of the nitration of the aromatic ring with nitric acid	29.6	28.6
Nc1ccc(CCl)o1 + hydrogen chloride, Cl → Cc1ccc(N)o1 + chlorine, ClCl	reverse of the chlorination of a saturated carbon	26.9	26.5
Cc1cc(Cl)c(O)o1 + hydrogen chloride, Cl → Cc1ccc(O)o1 + chlorine, ClCl	reverse of the chlorination of the aromatic ring	26.3	25.6
Oc1ccc(CCl)o1 + hydrogen chloride, Cl → Cc1ccc(O)o1 + chlorine, ClCl	reverse of the chlorination of a saturated carbon	26.5	25.9
Cc1cc([N+](=O)[O-])c(O)o1 + water, O → Cc1ccc(O)o1 + nitric acid, O[N+](=O)[O-]	reverse of the nitration of the aromatic ring with nitric acid	35.4	32.9
Cc1oc(O)cc1Cl + hydrogen chloride, Cl → Cc1ccc(O)o1 + chlorine, ClCl	reverse of the chlorination of the aromatic ring	27.2	26.8
Cc1oc(O)cc1[N+](=O)[O-] + water, O → Cc1ccc(O)o1 + nitric acid, O[N+](=O)[O-]	reverse of the nitration of the aromatic ring with nitric acid	28.4	27.5
Cc1oc(S)cc1[N+](=O)[O-] + water, O → Cc1ccc(S)o1 + nitric acid, O[N+](=O)[O-]	reverse of the nitration of the aromatic ring with nitric acid	27.9	26.8
Cc1cc([N+](=O)[O-])c(S)o1 + water, O → Cc1ccc(S)o1 + nitric acid, O[N+](=O)[O-]	reverse of the nitration of the aromatic ring with nitric acid	29.1	27.3
Sc1ccc(CCl)o1 + hydrogen chloride, Cl → Cc1ccc(S)o1 + chlorine, ClCl	reverse of the chlorination of a saturated carbon	25.4	25.0
Cc1cc(Cl)c(S)o1 + hydrogen chloride, Cl → Cc1ccc(S)o1 + chlorine, ClCl	reverse of the chlorination of the aromatic ring	25.5	25.5
Cc1oc(S)cc1Cl + hydrogen chloride, Cl → Cc1ccc(S)o1 + chlorine, ClCl	reverse of the chlorination of the aromatic ring	26.7	26.4
O=[N+]([O-])c1cc(Cl)oc1Br + water, O → Clc1ccc(Br)o1 + nitric acid, O[N+](=O)[O-]	reverse of the nitration of the aromatic ring with nitric acid	23.6	22.3
Clc1cc(Cl)c(Br)o1 + hydrogen chloride, Cl → Clc1ccc(Br)o1 + chlorine, ClCl	reverse of the chlorination of the aromatic ring	25.2	24.9
Clc1cc(Br)oc1Cl + hydrogen chloride, Cl → Clc1ccc(Br)o1 + chlorine, ClCl	reverse of the chlorination of the aromatic ring	25.1	24.7
O=[N+]([O-])c1cc(Br)oc1Cl + water, O → Clc1ccc(Br)o1 + nitric acid, O[N+](=O)[O-]	reverse of the nitration of the aromatic ring with nitric acid	23.5	22.2
Clc1ccc(Cl)o1 + hydrogen bromide, Br → Clc1ccc(Br)o1 + hydrogen chloride, Cl	reverse of the exchange of bromine for chlorine	-0.8	-1.2
Clc1cc(Cl)c(Cl)o1 + hydrogen chloride, Cl → Clc1ccc(Cl)o1 + chlorine, ClCl	reverse of the chlorination of the aromatic ring	25.0	25.1
O=[N+]([O-])c1cc(Cl)oc1Cl + water, O → Clc1ccc(Cl)o1 + nitric acid, O[N+](=O)[O-]	reverse of the nitration of the aromatic ring with nitric acid	23.4	22.6